Enthalpies of homolysis (calculated, gas phase, 298.15 K, machine-learned potential, ±0.02 eV):

C#CCNC(=O)CCN

| bond | radicals formed | enthalpy of homolysis (eV) |
| --- | --- | --- |
| C-C | [C]#C + [CH2]NC(=O)CCN | 5.013 |
| C-N | C#C[CH2] + [NH]C(=O)CCN | 3.628 |
| C-N | C#CC[NH] + NCC[C]=O | 4.255 |
| C-C | C#CCN[C]=O + [CH2]CN | 3.942 |
| C-C | C#CCNC([CH2])=O + [CH2]N | 3.532 |
| C-N | C#CCNC(=O)C[CH2] + amino radical, [NH2] | 3.819 |
| C-H | [C]#CCNC(=O)CCN + hydrogen atom, [H] | 5.779 |
| C-H | C#C[CH]NC(=O)CCN + hydrogen atom, [H] | 3.529 |
| N-H | C#CC[N]C(=O)CCN + hydrogen atom, [H] | 4.745 |
| C-H | C#CCNC(=O)[CH]CN + hydrogen atom, [H] | 4.179 |
| C-H | C#CCNC(=O)C[CH]N + hydrogen atom, [H] | 4.010 |
| N-H | C#CCNC(=O)CC[NH] + hydrogen atom, [H] | 4.365 |

COc1cccc(C#N)c1OC

| bond | radicals formed | enthalpy of homolysis (eV) |
| --- | --- | --- |
| C-O | methyl radical, [CH3] + COc1c([O])cccc1C#N | 2.642 |
| C-O | methoxy radical, C[O] + COc1[c]cccc1C#N | 4.247 |
| C-C | COc1[c]cccc1OC + [C]#N | 5.725 |
| C-O | COc1[c]c(C#N)ccc1 + methoxy radical, C[O] | 4.277 |
| C-O | COc1cccc(C#N)c1[O] + methyl radical, [CH3] | 2.622 |
| C-H | [CH2]Oc1cccc(C#N)c1OC + hydrogen atom, [H] | 4.260 |
| C-H | COc1[c]ccc(C#N)c1OC + hydrogen atom, [H] | 4.880 |
| C-H | COc1c[c]cc(C#N)c1OC + hydrogen atom, [H] | 4.924 |
| C-H | COc1cc[c]c(C#N)c1OC + hydrogen atom, [H] | 4.996 |
| C-H | [CH2]Oc1c(C#N)cccc1OC + hydrogen atom, [H] | 4.279 |